**Calculated conformers (isolated molecules, atoms numbered as in the SMILES, hydrogens last, ±0.004 eV)**

O=C[C@H]1CC(=O)N(CO)C1

conformer	shape	relative energy (eV)
1	O1-C2-C3-C4 -125°; C5-N7-C8-O9 -70°; N7-C8-O9-H17 72°	0.000
2	O1-C2-C3-C4 125°; C5-N7-C8-O9 70°; N7-C8-O9-H17 -74°	0.032
3	O1-C2-C3-C4 6°; C5-N7-C8-O9 104°; N7-C8-O9-H17 -72°	0.052
4	O1-C2-C3-C4 121°; C5-N7-C8-O9 -69°; N7-C8-O9-H17 72°	0.052
5	O1-C2-C3-C4 -118°; C5-N7-C8-O9 -77°; N7-C8-O9-H17 71°	0.059

O=C[C@H]1CC(=O)N(Cl)C1

conformer	shape	relative energy (eV)
1	O1-C2-C3-C4 -130°	0.000
2	O1-C2-C3-C4 -120°	0.009
3	O1-C2-C3-C4 121°	0.044

O=C[C@H]1CC(=O)N(O)C1

conformer	shape	relative energy (eV)
1	O1-C2-C3-C4 17°; C5-N7-O8-H14 10°; hydrogen bond O8-H···O6 2.05 Å	0.000
2	O1-C2-C3-C4 -130°; C5-N7-O8-H14 9°; hydrogen bond O8-H···O6 2.08 Å	0.008
3	O1-C2-C3-C4 1°; C5-N7-O8-H14 -10°; hydrogen bond O8-H···O6 2.06 Å	0.021
4	O1-C2-C3-C4 121°; C5-N7-O8-H14 9°; hydrogen bond O8-H···O6 2.07 Å	0.041

O=C[C@H]1CC(=O)N(S)C1

conformer	shape	relative energy (eV)
1	O1-C2-C3-C4 -125°; C5-N7-S8-H14 -80°	0.000
2	O1-C2-C3-C4 -117°; C5-N7-S8-H14 5°	0.072
3	O1-C2-C3-C4 121°; C5-N7-S8-H14 -8°	0.096

O=CN1C[C@H](C(F)(F)F)CC1=O

conformer	shape	relative energy (eV)
1	O1-C2-N3-C4 -1°; C4-C5-C6-F7 -61°	0.000
2	O1-C2-N3-C4 -1°; C4-C5-C6-F7 -59°	0.006
3	O1-C2-N3-C4 178°; C4-C5-C6-F7 59°	0.343

O=CN1C[C@H](S)CC1=O

conformer	shape	relative energy (eV)
1	O1-C2-N3-C4 -1°; C4-C5-S6-H14 -62°	0.000
2	O1-C2-N3-C4 -1°; C4-C5-S6-H14 67°	0.001
3	O1-C2-N3-C4 -1°; C4-C5-S6-H14 59°	0.003
4	O1-C2-N3-C4 1°; C4-C5-S6-H14 -58°	0.006
5	O1-C2-N3-C4 -1°; C4-C5-S6-H14 174°	0.013